# Vibrations (calculated, gas phase, harmonic)

## CC(=O)c1cc2ccc(C=O)cc2o1, C11H8O3

Vibrational wavenumbers, cm⁻¹: 55, 74, 112, 113, 128, 192, 198, 268, 308, 336, 374, 428, 436, 537, 549, 586, 610, 632, 656, 665, 763, 795, 820, 844, 864, 910, 929, 971, 981, 988, 1018, 1046, 1087, 1137, 1154, 1201, 1245, 1274, 1313, 1338, 1390, 1402, 1422, 1460, 1470, 1479, 1522, 1604, 1629, 1662, 1752, 1755, 2938, 3053, 3124, 3174, 3181, 3209, 3219, 3272
Zero-point energy: 102.4 kcal/mol
Entropy at 298.15 K (vibrations below 60 cm^-1 counted as 60): 451.5 J/(mol K)
Rotational constants (GHz): 1.908, 0.361, 0.304

## CC(=O)c1cc2ccc(Cl)cc2o1, C10H7ClO2

Vibrational wavenumbers, cm⁻¹: 59, 72, 118, 125, 161, 242, 264, 301, 329, 389, 415, 433, 537, 538, 587, 612, 655, 661, 709, 756, 818, 832, 863, 872, 918, 949, 968, 985, 1045, 1078, 1089, 1144, 1199, 1241, 1259, 1311, 1329, 1372, 1399, 1455, 1471, 1480, 1503, 1604, 1629, 1658, 1749, 3053, 3125, 3173, 3202, 3220, 3229, 3272
Zero-point energy: 90.7 kcal/mol
Entropy at 298.15 K (vibrations below 60 cm^-1 counted as 60): 437.2 J/(mol K)
Rotational constants (GHz): 2.219, 0.335, 0.291

## CC(=O)c1ccc2cc(Br)oc2c1, C10H7BrO2

Vibrational wavenumbers, cm⁻¹: 49, 71, 118, 141, 171, 225, 262, 268, 313, 378, 425, 430, 485, 536, 598, 618, 624, 652, 728, 758, 808, 827, 852, 889, 926, 946, 969, 992, 1047, 1076, 1100, 1140, 1189, 1224, 1269, 1318, 1326, 1382, 1397, 1454, 1479, 1489, 1520, 1569, 1625, 1663, 1743, 3047, 3118, 3167, 3198, 3216, 3220, 3276
Zero-point energy: 90.5 kcal/mol
Entropy at 298.15 K (vibrations below 60 cm^-1 counted as 60): 443.9 J/(mol K)
Rotational constants (GHz): 2.101, 0.231, 0.209

## CC(=O)c1ccc2cc(C(C)=O)oc2c1, C12H10O3

Vibrational wavenumbers, cm⁻¹: 45, 56, 76, 109, 125, 142, 179, 195, 269, 282, 301, 339, 396, 430, 464, 537, 543, 549, 578, 599, 653, 656, 667, 727, 764, 821, 831, 864, 915, 921, 944, 972, 985, 992, 1046, 1047, 1067, 1088, 1152, 1200, 1225, 1249, 1300, 1314, 1339, 1389, 1394, 1401, 1455, 1470, 1479, 1480, 1488, 1519, 1602, 1626, 1662, 1744, 1751, 3047, 3052, 3118, 3123, 3167, 3172, 3198, 3214, 3222, 3271
Zero-point energy: 120.1 kcal/mol
Entropy at 298.15 K (vibrations below 60 cm^-1 counted as 60): 481.1 J/(mol K)
Rotational constants (GHz): 1.831, 0.290, 0.251